## Computed bond dissociation enthalpy by substituent (gas phase, 298.15 K, ±2 kJ/mol)

| substituent | molecule | product | bond dissociation enthalpy (kJ/mol) |
| --- | --- | --- | --- |
| methoxy | COC(=O)CC(CC=O)OC | COC(=O)CC(C[C]=O)OC + [H] | 372 |
| 2-thienyl | COC(=O)CC(CC=O)c1cccs1 | COC(=O)CC(C[C]=O)c1cccs1 + [H] | 373 |
| H | COC(=O)CCCC=O | COC(=O)CCC[C]=O + [H] | 374 |
| carboxy | COC(=O)CC(CC=O)C(=O)O | COC(=O)CC(C[C]=O)C(=O)O + [H] | 374 |
| cyano | COC(=O)CC(C#N)CC=O | COC(=O)CC(C#N)C[C]=O + [H] | 376 |
| acetamido | COC(=O)CC(CC=O)NC(C)=O | COC(=O)CC(C[C]=O)NC(C)=O + [H] | 377 |
| difluoromethyl | COC(=O)CC(CC=O)C(F)F | COC(=O)CC(C[C]=O)C(F)F + [H] | 377 |